Conformers (computed, isolated molecules, atoms numbered as in the SMILES, hydrogens last, ±0.1 kcal/mol)

O=C1C[C@H](C2CC2)CN1:

conformer,shape,energy above the lowest (kcal/mol)
1,C3-C4-C5-C6 87°,0.00
2,C3-C4-C5-C6 -41°,0.93

O=C(O)/C(CCO)=N/O:

conformer,shape,energy above the lowest (kcal/mol)
1,O1-C2-O3-H10 179°; O1-C2-C4-C5 4°; C2-C4-C5-C6 -66°; C4-C5-C6-O7 89°; C5-C6-O7-H15 -48°; hydrogen bond O3-H···N8 2.00 Å; hydrogen bond O7-H···O1 1.92 Å,0.00
2,O1-C2-O3-H10 -179°; O1-C2-C4-C5 -3°; C2-C4-C5-C6 -69°; C4-C5-C6-O7 -59°; C5-C6-O7-H15 173°; hydrogen bond O3-H···N8 2.01 Å,0.81
3,O1-C2-O3-H10 180°; O1-C2-C4-C5 -1°; C2-C4-C5-C6 -93°; C4-C5-C6-O7 -77°; C5-C6-O7-H15 31°; hydrogen bond O3-H···N8 2.03 Å; hydrogen bond O7-H···O9 2.09 Å,1.19
4,O1-C2-O3-H10 179°; O1-C2-C4-C5 1°; C2-C4-C5-C6 -86°; C4-C5-C6-O7 -179°; C5-C6-O7-H15 -174°; hydrogen bond O3-H···N8 2.02 Å,1.28
5,O1-C2-O3-H10 179°; O1-C2-C4-C5 0°; C2-C4-C5-C6 -89°; C4-C5-C6-O7 -180°; C5-C6-O7-H15 69°; hydrogen bond O3-H···N8 2.03 Å,1.40

O=C(O)/C(CCO)=N\O:

conformer,shape,energy above the lowest (kcal/mol)
1,O1-C2-O3-H10 175°; O1-C2-C4-C5 12°; C2-C4-C5-C6 -69°; C4-C5-C6-O7 94°; C5-C6-O7-H15 -52°; hydrogen bond O3-H···O9 1.72 Å; hydrogen bond O7-H···O1 1.92 Å,0.00
2,O1-C2-O3-H10 -178°; O1-C2-C4-C5 -4°; C2-C4-C5-C6 177°; C4-C5-C6-O7 67°; C5-C6-O7-H15 -69°; hydrogen bond O3-H···O9 1.73 Å; hydrogen bond O7-H···N8 2.25 Å,0.20
3,O1-C2-O3-H10 -2°; O1-C2-C4-C5 -70°; C2-C4-C5-C6 72°; C4-C5-C6-O7 -74°; C5-C6-O7-H15 67°; hydrogen bond O7-H···O1 2.01 Å,0.83
4,O1-C2-O3-H10 -180°; O1-C2-C4-C5 0°; C2-C4-C5-C6 77°; C4-C5-C6-O7 -177°; C5-C6-O7-H15 73°; hydrogen bond O3-H···O9 1.72 Å,1.16
5,O1-C2-O3-H10 -3°; O1-C2-C4-C5 -80°; C2-C4-C5-C6 -52°; C4-C5-C6-O7 -59°; C5-C6-O7-H15 73°,1.96

COCNC(=O)CCc1ccccc1:

conformer,shape,energy above the lowest (kcal/mol)
1,C1-O2-C3-N4 -69°; O2-C3-N4-C5 104°; C3-N4-C5-O6 -3°; N4-C5-C7-C8 -115°; C5-C7-C8-C9 62°,0.00
2,C1-O2-C3-N4 72°; O2-C3-N4-C5 -97°; C3-N4-C5-O6 -3°; N4-C5-C7-C8 -82°; C5-C7-C8-C9 68°,0.58
3,C1-O2-C3-N4 70°; O2-C3-N4-C5 -100°; C3-N4-C5-O6 -9°; N4-C5-C7-C8 -45°; C5-C7-C8-C9 -51°,1.14
4,C1-O2-C3-N4 172°; O2-C3-N4-C5 -82°; C3-N4-C5-O6 -11°; N4-C5-C7-C8 -89°; C5-C7-C8-C9 73°,1.98

CC(=O)c1c(Cl)cccc1-c1ccccc1:

conformer,shape,energy above the lowest (kcal/mol)
1,C1-C2-C4-C5 100°; C9-C10-C11-C12 -50°,0.00
2,C1-C2-C4-C5 -110°; C9-C10-C11-C12 52°,1.21

COc1ccc(CCl)c(OC)c1:

conformer,shape,energy above the lowest (kcal/mol)
1,C1-O2-C3-C4 0°; C5-C6-C7-Cl8 97°; C6-C9-O10-C11 178°,0.00
2,C1-O2-C3-C4 180°; C5-C6-C7-Cl8 -96°; C6-C9-O10-C11 -179°,0.69